# Electron affinities of radicals (computed, gas phase, 298.15 K, machine-learned potential, ±1.8 kJ/mol)

{"radical": "C1CC[N]OCC1", "anion": "C1CC[N-]OCC1", "electron_affinity_kj_per_mol": 65.9}